Conformers (computed, gas phase, atoms numbered as in the SMILES, hydrogens last, ±0.4 kJ/mol):

C/C(O)=C\c1ccncc1

| conformer | shape | relative energy (kJ/mol) |
| --- | --- | --- |
| 1 | C1-C2-O3-H14 178°; C2-C4-C5-C6 -38° | 0.0 |
| 2 | C1-C2-O3-H14 4°; C2-C4-C5-C6 -143° | 5.8 |

C#CC[C@@H]1CC[C@H](S(C)(=O)=O)CC1

| conformer | shape | relative energy (kJ/mol) |
| --- | --- | --- |
| 1 | C2-C3-C4-C5 -63°; C6-C7-S8-C9 64°; C3 on C4 equatorial; S8 on C7 axial | 0.0 |
| 2 | C2-C3-C4-C5 61°; C6-C7-S8-C9 66°; C3 on C4 equatorial; S8 on C7 axial | 3.8 |
| 3 | C2-C3-C4-C5 62°; C6-C7-S8-C9 -80°; C3 on C4 equatorial; S8 on C7 axial | 7.8 |
| 4 | C2-C3-C4-C5 -172°; C6-C7-S8-C9 178° | 15.2 |
| 5 | C2-C3-C4-C5 -64°; C6-C7-S8-C9 58° | 16.6 |

C#CC[C@@H]1CC[C@@H](S(C)(=O)=O)CC1

| conformer | shape | relative energy (kJ/mol) |
| --- | --- | --- |
| 1 | C2-C3-C4-C5 62°; C6-C7-S8-C9 -63°; C3 on C4 equatorial; S8 on C7 equatorial | 0.0 |
| 2 | C2-C3-C4-C5 -61°; C6-C7-S8-C9 -63°; C3 on C4 equatorial; S8 on C7 equatorial | 0.1 |
| 3 | C2-C3-C4-C5 -175°; C6-C7-S8-C9 -62°; C3 on C4 equatorial; S8 on C7 equatorial | 0.7 |
| 4 | C2-C3-C4-C5 -175°; C6-C7-S8-C9 65°; C3 on C4 equatorial; S8 on C7 equatorial | 1.2 |
| 5 | C2-C3-C4-C5 62°; C6-C7-S8-C9 64°; C3 on C4 equatorial; S8 on C7 equatorial | 1.6 |

Cc1cc(CO)cc(C(=O)[C@]2(O)CCCC[C@H]2C=O)c1NO

| conformer | shape | relative energy (kJ/mol) |
| --- | --- | --- |
| 1 | C3-C4-C5-O6 -117°; C4-C5-O6-H29 60°; C7-C8-C9-O10 143°; C8-C9-C11-O12 -157°; C9-C11-O12-H31 -16°; C9 on C11 equatorial; O12 on C11 axial; C18 on C17 equatorial; hydrogen bond O12-H···O10 1.92 Å; hydrogen bond N21-H···O10 1.98 Å; hydrogen bond O22-H···O19 2.05 Å | 0.0 |
| 2 | C3-C4-C5-O6 -113°; C4-C5-O6-H29 53°; C7-C8-C9-O10 159°; C8-C9-C11-O12 64°; C9-C11-O12-H31 74°; C9 on C11 equatorial; O12 on C11 axial; C18 on C17 equatorial; hydrogen bond O12-H···O19 1.91 Å; hydrogen bond N21-H···O10 1.87 Å | 1.3 |
| 3 | C3-C4-C5-O6 -117°; C4-C5-O6-H29 53°; C7-C8-C9-O10 -155°; C8-C9-C11-O12 28°; C9-C11-O12-H31 59°; C9 on C11 equatorial; O12 on C11 axial; C18 on C17 equatorial; hydrogen bond O12-H···O19 2.06 Å; hydrogen bond N21-H···O10 1.88 Å | 1.8 |
| 4 | C3-C4-C5-O6 -48°; C4-C5-O6-H29 -58°; C7-C8-C9-O10 135°; C8-C9-C11-O12 21°; C9-C11-O12-H31 -52°; C9 on C11 equatorial; O12 on C11 axial; C18 on C17 equatorial; hydrogen bond N21-H···O10 2.03 Å | 14.4 |
| 5 | C3-C4-C5-O6 -27°; C4-C5-O6-H29 174°; C7-C8-C9-O10 155°; C8-C9-C11-O12 -161°; C9-C11-O12-H31 -19°; C9 on C11 equatorial; O12 on C11 axial; C18 on C17 equatorial; hydrogen bond O12-H···O10 1.90 Å; hydrogen bond N21-H···O10 1.88 Å | 17.3 |